Bonds broken and formed, computed (gas phase, 298.15 K, bond dissociation enthalpies in kJ/mol, ±2 kJ/mol):

CCc1nccc(-c2ccccc2)n1 + F → Fc1nccc(-c2ccccc2)n1 + CC: ΔH 30 kJ/mol
  broken: C-C in CCc1nccc(-c2ccccc2)n1 424, F-H in F 570
  formed: C-F in Fc1nccc(-c2ccccc2)n1 541, C-H in CC 423

CCc1nccc(C(C)C)n1 + [H][H] → CCc1ccnc(CC)n1 + C: ΔH -46 kJ/mol
  broken: C-C in CCc1nccc(C(C)C)n1 326, H-H in [H][H] 435
  formed: C-H in CCc1ccnc(CC)n1 369, C-H in C 438

CCc1nccc(N)n1 + Cl → Nc1ccnc(Cl)n1 + CC: ΔH 39 kJ/mol
  broken: C-C in CCc1nccc(N)n1 422, Cl-H in Cl 431
  formed: C-Cl in Nc1ccnc(Cl)n1 391, C-H in CC 423

CCc1nccc(O)n1 + CCl → CO + CCc1nccc(Cl)n1: ΔH 65 kJ/mol
  broken: O-C in CCc1nccc(O)n1 484, C-Cl in CCl 350
  formed: O-C in CO 384, C-Cl in CCc1nccc(Cl)n1 385